Distorted molecules: computed positions (Å) and forces (eV/Å, ±0.009); atoms in the order of the SMILES, hydrogens last

**CC(=O)Cc1cc(P(C)C)on1**

Energy above the relaxed shape: 5.781 eV

24
positions, forces
C -1.215 -3.358 1.298 -0.341 -1.045 -1.286
C -1.410 -2.194 2.191 7.693 -3.302 -2.304
O -2.387 -1.997 2.726 -4.933 2.657 3.278
C 0.159 -1.486 2.308 -7.090 3.204 4.513
C 0.251 -0.681 1.219 3.400 6.530 -8.705
C -0.450 0.573 0.728 -2.968 -0.618 6.041
C 0.177 0.964 -0.338 -2.437 3.865 -3.632
P -0.384 2.486 -1.352 3.232 -1.101 0.061
C -0.225 1.578 -2.949 1.454 -1.018 -2.291
C 1.380 3.127 -1.463 2.767 5.306 1.080
O 1.071 0.134 -0.803 1.155 0.100 1.466
N 1.307 -0.701 0.253 -1.305 -4.300 2.670
H -0.517 -4.140 1.539 0.342 -0.207 1.583
H -2.132 -3.888 1.033 -0.031 0.464 -0.173
H -0.635 -3.045 0.461 -0.255 0.675 -1.357
H 0.914 -2.035 2.568 4.007 -4.038 0.624
H 0.073 -0.787 3.223 -0.194 -0.836 -1.088
H -1.249 1.273 1.328 2.016 -2.195 -1.749
H -1.091 0.843 -2.794 0.992 0.948 -1.490
H 0.797 0.940 -3.251 -2.498 1.430 1.706
H -0.153 2.310 -3.880 -1.305 -1.420 1.886
H 1.543 4.263 -2.170 -0.797 -3.763 1.443
H 2.161 2.382 -1.719 -0.812 0.354 -0.413
H 1.937 3.677 -0.483 -2.091 -1.692 -1.861

**F/C(=C/c1ccccc1)C1CC1**

Energy above the relaxed shape: 0.342 eV

23
positions, forces
F 0.276 -3.016 -0.660 -0.013 -0.568 -0.230
C 0.180 -1.704 -0.428 0.421 1.296 0.164
C -0.260 -1.325 0.785 0.255 0.850 -1.167
C -0.462 0.073 1.220 -0.093 -0.257 -1.316
C -0.988 1.036 0.317 0.172 1.847 3.111
C -1.182 2.378 0.797 0.467 -2.206 -0.733
C -0.810 2.703 2.107 -0.931 1.269 -1.402
C -0.327 1.759 2.954 0.936 -1.458 0.767
C -0.128 0.430 2.515 -0.559 1.767 -0.069
C 0.722 -0.869 -1.558 -1.325 -2.327 0.254
C 1.707 -1.510 -2.488 -0.088 -0.526 0.036
C 0.280 -1.274 -2.975 1.109 -0.788 1.088
H -0.474 -2.099 1.469 -0.220 -0.756 0.712
H -1.352 0.775 -0.625 -0.297 -0.481 -1.303
H -1.627 3.074 0.100 0.067 0.273 0.250
H -0.958 3.730 2.413 0.074 -0.066 0.231
H -0.035 2.038 3.964 -0.116 -0.121 -0.192
H 0.291 -0.274 3.180 0.309 -0.729 0.550
H 0.779 0.157 -1.343 0.257 0.997 0.153
H 2.059 -2.550 -2.303 -0.491 1.050 -0.091
H 2.457 -0.823 -2.824 0.268 0.002 -0.316
H 0.148 -0.483 -3.663 -0.269 0.511 -0.582
H -0.329 -2.170 -3.084 0.065 0.422 0.086